Reaction thermochemistry, computed (gas phase, 298.15 K, ±0.03 eV):

reaction: type, heat of reaction (eV)
O=CCCOC=O + OO (hydrogen peroxide) = O=CCCOC(=O)O + O (water): oxidation of the C(=O)-H group with hydrogen peroxide, -3.528
O=COCCB(O)O + ClCl (chlorine) = O=COCC(Cl)B(O)O + Cl (hydrogen chloride): chlorination of a saturated carbon, -1.153
O=COCCC(F)(F)F + OO (hydrogen peroxide) = O=C(O)OCCC(F)(F)F + O (water): oxidation of the C(=O)-H group with hydrogen peroxide, -3.525
O=COCCC(F)F + ClCl (chlorine) = O=COCC(Cl)C(F)F + Cl (hydrogen chloride): chlorination of a saturated carbon, -1.107
O=COCCC1CCC1 + [H][H] (hydrogen) = CCC(C)CCOC=O: opening of the four-membered ring with hydrogen, -1.493
O=COCCCF + ClCl (chlorine) = O=COCCC(F)Cl + Cl (hydrogen chloride): chlorination of a saturated carbon, -1.337
O=COCCS + ClCl (chlorine) = O=COCC(S)Cl + Cl (hydrogen chloride): chlorination of a saturated carbon, -1.173
O=COCC[N+](=O)[O-] + OO (hydrogen peroxide) = O=C(O)OCC[N+](=O)[O-] + O (water): oxidation of the C(=O)-H group with hydrogen peroxide, -3.517